Enthalpies of homolysis, computed (gas phase, 298.15 K, from a machine-learned potential, ±0.5 kcal/mol)

CSc1cc2cccc(N)c2[nH]1

bond: radicals formed, enthalpy of homolysis (kcal/mol)
C-S: [CH3] + Nc1cccc2cc([S])[nH]c12, 58.7
N-H: CSc1cc2cccc([NH])c2[nH]1 + [H], 84.4
N-H: CSC1=Cc2cccc(N)c2[N]1 + [H], 85.5
C-S: C[S] + Nc1cccc2c[c][nH]c12, 93.2
C-H: [CH2]Sc1cc2cccc(N)c2[nH]1 + [H], 94.6
C-N: CSc1cc2ccc[c]c2[nH]1 + [NH2], 103.8
C-H: CSc1cc2c[c]cc(N)c2[nH]1 + [H], 112.8
C-H: CSc1cc2cc[c]c(N)c2[nH]1 + [H], 113.5
C-H: CSc1cc2[c]ccc(N)c2[nH]1 + [H], 114.0
C-H: CSc1[c]c2cccc(N)c2[nH]1 + [H], 120.1

CSc1cc2cccc(NC(C)=O)c2[nH]1

C-S: [CH3] + CC(=O)Nc1cccc2cc([S])[nH]c12, 60.3
C-N: CSc1cc2cccc([NH])c2[nH]1 + C[C]=O, 80.0
N-H: CSC1=Cc2cccc(NC(C)=O)c2[N]1 + [H], 88.4
C-C: CSc1cc2cccc(N[C]=O)c2[nH]1 + [CH3], 89.6
N-H: CSc1cc2cccc([N]C(C)=O)c2[nH]1 + [H], 91.7
C-S: C[S] + CC(=O)Nc1cccc2c[c][nH]c12, 92.8
C-H: [CH2]Sc1cc2cccc(NC(C)=O)c2[nH]1 + [H], 94.4
C-H: [CH2]C(=O)Nc1cccc2cc(SC)[nH]c12 + [H], 97.9
C-N: CSc1cc2ccc[c]c2[nH]1 + CC([NH])=O, 113.0
C-H: CSc1cc2cc[c]c(NC(C)=O)c2[nH]1 + [H], 113.3
C-H: CSc1cc2c[c]cc(NC(C)=O)c2[nH]1 + [H], 113.3
C-H: CSc1cc2[c]ccc(NC(C)=O)c2[nH]1 + [H], 113.8
C-H: CSc1[c]c2cccc(NC(C)=O)c2[nH]1 + [H], 120.1

CSc1cc2cccc(O)c2[nH]1

C-S: [CH3] + Oc1cccc2cc([S])[nH]c12, 59.3
O-H: CSc1cc2cccc([O])c2[nH]1 + [H], 80.2
N-H: CSC1=Cc2cccc(O)c2[N]1 + [H], 86.7
C-S: C[S] + Oc1cccc2c[c][nH]c12, 93.3
C-H: [CH2]Sc1cc2cccc(O)c2[nH]1 + [H], 94.6
C-O: CSc1cc2ccc[c]c2[nH]1 + [OH], 112.1
C-H: CSc1cc2c[c]cc(O)c2[nH]1 + [H], 113.0
C-H: CSc1cc2cc[c]c(O)c2[nH]1 + [H], 113.8
C-H: CSc1cc2[c]ccc(O)c2[nH]1 + [H], 114.1
C-H: CSc1[c]c2cccc(O)c2[nH]1 + [H], 120.3

CSc1cc2cccc(S(C)(=O)=O)c2[nH]1

C-S: [CH3] + CS(=O)(=O)c1cccc2cc([S])[nH]c12, 61.0
C-S: CSc1cc2cccc([S](=O)=O)c2[nH]1 + [CH3], 72.2
C-S: CSc1cc2ccc[c]c2[nH]1 + C[S](=O)=O, 87.9
C-S: C[S] + CS(=O)(=O)c1cccc2c[c][nH]c12, 93.4
C-H: [CH2]Sc1cc2cccc(S(C)(=O)=O)c2[nH]1 + [H], 94.7
N-H: CSC1=Cc2cccc(S(C)(=O)=O)c2[N]1 + [H], 95.0
C-H: [CH2]S(=O)(=O)c1cccc2cc(SC)[nH]c12 + [H], 104.0
C-H: CSc1cc2[c]ccc(S(C)(=O)=O)c2[nH]1 + [H], 113.2
C-H: CSc1cc2c[c]cc(S(C)(=O)=O)c2[nH]1 + [H], 113.5
C-H: CSc1cc2cc[c]c(S(C)(=O)=O)c2[nH]1 + [H], 114.6
C-H: CSc1[c]c2cccc(S(C)(=O)=O)c2[nH]1 + [H], 120.2

CSc1cc2cccc(S)c2[nH]1

C-S: [CH3] + [S]c1cc2cccc(S)c2[nH]1, 59.6
S-H: CSc1cc2cccc([S])c2[nH]1 + [H], 76.4
C-S: CSc1cc2ccc[c]c2[nH]1 + [SH], 90.2
N-H: CSC1=Cc2cccc(S)c2[N]1 + [H], 91.2
C-S: C[S] + Sc1cccc2c[c][nH]c12, 93.4
C-H: [CH2]Sc1cc2cccc(S)c2[nH]1 + [H], 95.2
C-H: CSc1cc2c[c]cc(S)c2[nH]1 + [H], 113.1
C-H: CSc1cc2[c]ccc(S)c2[nH]1 + [H], 113.3
C-H: CSc1cc2cc[c]c(S)c2[nH]1 + [H], 113.8
C-H: CSc1[c]c2cccc(S)c2[nH]1 + [H], 120.2

CSc1cc2ccccc2[nH]1

C-S: [CH3] + [S]c1cc2ccccc2[nH]1, 58.3
N-H: CSC1=Cc2ccccc2[N]1 + [H], 89.7
C-S: C[S] + [c]1cc2ccccc2[nH]1, 92.9
C-H: [CH2]Sc1cc2ccccc2[nH]1 + [H], 94.7
C-H: CSc1cc2c[c]ccc2[nH]1 + [H], 113.0
C-H: CSc1cc2cc[c]cc2[nH]1 + [H], 113.0
C-H: CSc1cc2[c]cccc2[nH]1 + [H], 113.1
C-H: CSc1cc2ccc[c]c2[nH]1 + [H], 113.1
C-H: CSc1[c]c2ccccc2[nH]1 + [H], 119.9

CSc1cccc2cc(Br)[nH]c12

C-S: [CH3] + [S]c1cccc2cc(Br)[nH]c12, 63.6
C-Br: CSc1cccc2c[c][nH]c12 + [Br], 86.7
C-S: C[S] + Brc1cc2ccc[c]c2[nH]1, 88.9
N-H: CSc1cccc2c1[N]C(Br)=C2 + [H], 89.7
C-H: [CH2]Sc1cccc2cc(Br)[nH]c12 + [H], 93.9
C-H: CSc1c[c]cc2cc(Br)[nH]c12 + [H], 113.0
C-H: CSc1cc[c]c2cc(Br)[nH]c12 + [H], 113.4
C-H: CSc1[c]ccc2cc(Br)[nH]c12 + [H], 113.8
C-H: CSc1cccc2[c]c(Br)[nH]c12 + [H], 120.8

CSc1cccc2cc(C(C)(C)C)[nH]c12

C-S: [CH3] + CC(C)(C)c1cc2cccc([S])c2[nH]1, 62.7
C-C: CSc1cccc2cc([C](C)C)[nH]c12 + [CH3], 73.7
C-S: C[S] + CC(C)(C)c1cc2ccc[c]c2[nH]1, 89.0
N-H: CSc1cccc2c1[N]C(C(C)(C)C)=C2 + [H], 91.7
C-H: [CH2]Sc1cccc2cc(C(C)(C)C)[nH]c12 + [H], 93.7
C-H: [CH2]C(C)(C)c1cc2cccc(SC)c2[nH]1 + [H], 102.1
C-C: CSc1cccc2c[c][nH]c12 + C[C](C)C, 108.1
C-H: CSc1c[c]cc2cc(C(C)(C)C)[nH]c12 + [H], 112.9
C-H: CSc1cc[c]c2cc(C(C)(C)C)[nH]c12 + [H], 113.0
C-H: CSc1[c]ccc2cc(C(C)(C)C)[nH]c12 + [H], 113.7
C-H: CSc1cccc2[c]c(C(C)(C)C)[nH]c12 + [H], 119.2